Effects of one substituent (calculated, isolated molecules, 298.15 K, machine-learned potential, ±2 kJ/mol)

Bond dissociation enthalpy:

substituent: molecule | product | bond dissociation enthalpy (kJ/mol)
nitro: CC(=O)c1cccc(NC[N+](=O)[O-])c1 | CC(=O)c1c[c]cc(NC[N+](=O)[O-])c1 + [H] | 473.2
acetyl: CC(=O)CNc1cccc(C(C)=O)c1 | CC(=O)CNc1c[c]cc(C(C)=O)c1 + [H] | 471.2
tert-butyl: CC(=O)c1cccc(NCC(C)(C)C)c1 | CC(=O)c1c[c]cc(NCC(C)(C)C)c1 + [H] | 470.7
ethynyl: C#CCNc1cccc(C(C)=O)c1 | C#CCNc1c[c]cc(C(C)=O)c1 + [H] | 471.4
hydroxy: CC(=O)c1cccc(NCO)c1 | CC(=O)c1c[c]cc(NCO)c1 + [H] | 471.6

mercapto: O=C(CBr)c1cccc(S)c1 | O=C(CBr)c1[c]ccc(S)c1 + [H] | 471.6
ethynyl: C#Cc1cccc(C(=O)CBr)c1 | C#Cc1cc[c]c(C(=O)CBr)c1 + [H] | 470.7
ethyl: CCc1cccc(C(=O)CBr)c1 | CCc1cc[c]c(C(=O)CBr)c1 + [H] | 469.6
methyl: Cc1cccc(C(=O)CBr)c1 | Cc1cc[c]c(C(=O)CBr)c1 + [H] | 469.5
methoxy: COc1cccc(C(=O)CBr)c1 | COc1cc[c]c(C(=O)CBr)c1 + [H] | 472.6

Hydrogenation of the C=O bond with [H][H]:

substituent: molecule | product | reaction enthalpy (kJ/mol)
mercapto: O=C(CS)CCc1ccccc1 | OC(CS)CCc1ccccc1 | -67.2
dimethylamino: CN(C)CC(=O)CCc1ccccc1 | CN(C)CC(O)CCc1ccccc1 | -65.9
methyl: CCC(=O)CCc1ccccc1 | CCC(O)CCc1ccccc1 | -53.5
bromo: O=C(CBr)CCc1ccccc1 | OC(CBr)CCc1ccccc1 | -75.1
ethyl: CCCC(=O)CCc1ccccc1 | CCCC(O)CCc1ccccc1 | -53.0